Calculated enthalpies of isomers (isolated molecules, 298.15 K, from a machine-learned potential, ±0.3 kcal/mol)

**C16H25N4OPS**

isomer: ΔH relative to the lowest isomer listed (kcal/mol)
- CP(C)N1CS[C@@H]2CC[C@H](NC(=O)Nc3ccccn3)C[C@H]2C1: 0.0
- CP(C)N1CS[C@@H]2CC[C@@H](NC(=O)Nc3ccccn3)C[C@H]2C1: 0.9
- CP(C)N1CS[C@@H]2CC[C@@H](NC(=O)Nc3ccccn3)C[C@@H]2C1: 1.3
- CP(C)N1CS[C@@H]2CC[C@H](NC(=O)Nc3ccccn3)C[C@@H]2C1: 4.9

**C7H8F4O**

- O=C1CC[C@@H](C(F)(F)F)C[C@@H]1F: 0.0
- O=C1CC[C@@H](C(F)(F)F)C[C@H]1F: 1.0

**C7H9NO**

- C=CCCO/C=C/C#N: 0.0
- C=COC/C=C/CC#N: 1.8
- C=CC/C=C/OCC#N: 7.7

**C5H11NO**

- CC(C)(C=O)CN: 0.0
- CC/C(CO)=N\C: 9.2

**C15H20N4O**

- CO[C@@]12NCC[C@@H]1NC[C@@H]2C#Cc1cc(CN)ccn1: 0.0
- CO[C@@]12NCC[C@@H]1NC[C@H]2C#Cc1cc(CN)ccn1: 0.9
- CO[C@@]12NCC[C@H]1NC[C@@H]2C#Cc1cc(CN)ccn1: 12.0
- CO[C@@]12NCC[C@H]1NC[C@H]2C#Cc1cc(CN)ccn1: 12.5

**C7H14N2O2**

- CN(C)[C@@H]1CO[C@@H](C(N)=O)C1: 0.0
- CN(C)[C@@H]1CO[C@H](C(N)=O)C1: 0.4

**C12H18O**

- C#C[C@@H]1C[C@@H](C(C)(C)C)CCC1=O: 0.0
- C#C[C@@H]1C[C@H](C(C)(C)C)CCC1=O: 1.0

**C12H16S**

- CSC/C=C/CCc1ccccc1: 0.0
- CSC/C=C\CCc1ccccc1: 1.4